## Calculated reaction energies (gas phase, 298.15 K, from a machine-learned potential, ±0.03 eV)

reaction: type | reaction enthalpy (eV)
CSc1cnoc1Cl + ClCl (chlorine) = CSc1c(Cl)noc1Cl + Cl (hydrogen chloride): chlorination of the aromatic ring | -1.154
CSc1cnoc1Cl + OO (hydrogen peroxide) = CS(=O)c1cnoc1Cl + O (water): oxidation of the sulfur atom with hydrogen peroxide | -2.066
CSc1cnoc1Cl + O[N+](=O)[O-] (nitric acid) = CSc1c([N+](=O)[O-])noc1Cl + O (water): nitration of the aromatic ring with nitric acid | -0.852
CSc1cnoc1Cl + ClCl (chlorine) = ClCSc1cnoc1Cl + Cl (hydrogen chloride): chlorination of a saturated carbon | -1.162